# Enthalpies of homolysis, calculated (isolated molecules, 298.15 K, ±2 kJ/mol)

## O=COC1CCCC1

{"bond": "C-O", "radicals_formed": "[O]C=O + [CH]1CCCC1", "enthalpy_of_homolysis_kj_per_mol": 380}
{"bond": "C-H", "radicals_formed": "O=COC1C[CH]CC1 + [H]", "enthalpy_of_homolysis_kj_per_mol": 404}
{"bond": "C-H", "radicals_formed": "O=COC1[CH]CCC1 + [H]", "enthalpy_of_homolysis_kj_per_mol": 405}
{"bond": "C-H", "radicals_formed": "O=CO[C]1CCCC1 + [H]", "enthalpy_of_homolysis_kj_per_mol": 409}
{"bond": "C-H", "radicals_formed": "O=[C]OC1CCCC1 + [H]", "enthalpy_of_homolysis_kj_per_mol": 411}
{"bond": "C-O", "radicals_formed": "[CH]=O + [O]C1CCCC1", "enthalpy_of_homolysis_kj_per_mol": 416}

## O=CONC1CCSC1

{"bond": "N-O", "radicals_formed": "[O]C=O + [NH]C1CCSC1", "enthalpy_of_homolysis_kj_per_mol": 248}
{"bond": "C-O", "radicals_formed": "[CH]=O + [O]NC1CCSC1", "enthalpy_of_homolysis_kj_per_mol": 282}
{"bond": "C-N", "radicals_formed": "[NH]OC=O + [CH]1CCSC1", "enthalpy_of_homolysis_kj_per_mol": 313}
{"bond": "N-H", "radicals_formed": "O=CO[N]C1CCSC1 + [H]", "enthalpy_of_homolysis_kj_per_mol": 361}
{"bond": "C-H", "radicals_formed": "O=CONC1[CH]SCC1 + [H]", "enthalpy_of_homolysis_kj_per_mol": 372}
{"bond": "C-H", "radicals_formed": "O=CONC1C[CH]SC1 + [H]", "enthalpy_of_homolysis_kj_per_mol": 379}
{"bond": "C-H", "radicals_formed": "O=CON[C]1CCSC1 + [H]", "enthalpy_of_homolysis_kj_per_mol": 399}
{"bond": "C-H", "radicals_formed": "O=CONC1[CH]CSC1 + [H]", "enthalpy_of_homolysis_kj_per_mol": 409}
{"bond": "C-H", "radicals_formed": "O=[C]ONC1CCSC1 + [H]", "enthalpy_of_homolysis_kj_per_mol": 410}